Computed bonds broken and formed (isolated molecules, 298.15 K, bond dissociation enthalpies in kJ/mol, from a machine-learned potential, ±2 kJ/mol):

C=CCNC(=O)C(N)N + hydrogen sulfide, S → NS + C=CCNC(=O)CN
Broken: N-C in C=CCNC(=O)C(N)N 328.5, S-H in hydrogen sulfide, S 380.5
Formed: N-S in NS 278.6, C-H in C=CCNC(=O)CN 365.8
ΔH = 709.0 - 644.4 = 64.6 kJ/mol